Proton affinities (computed, isolated molecules, 298.15 K, machine-learned potential, ±2 kJ/mol)

CC(=O)OOCB(O)O:

ion formed	atom	proton affinity (kJ/mol)
CC(=[OH+])OOCB(O)O	O	833
CC(=O)O[OH+]CB(O)O	O	791
CC(=O)OOCB(O)[OH2+]	O	755

CC(=O)OOCC(N)=O:

ion formed	atom	proton affinity (kJ/mol)
CC(=O)OOCC(N)=[OH+]	O	888
CC(=[OH+])OOCC(N)=O	O	819

CC(=O)OOCCC#N:

ion formed	atom	proton affinity (kJ/mol)
CC(=[OH+])OOCCC#N	O	821
CC(=O)OOCCC#[NH+]	N	803

CC(=O)OOCCO:

ion formed	atom	proton affinity (kJ/mol)
CC(=[OH+])OOCCO	O	854
CC(=O)O[OH+]CCO	O	786